Conformers (computed, gas phase, atoms numbered as in the SMILES, hydrogens last, machine-learned potential, ±0.1 kcal/mol)

NCCC[C@@H](Cl)C1CC1

conformer: shape, ΔE (kcal/mol)
1: H10-N1-C2-C3 180°; N1-C2-C3-C4 53°; C2-C3-C4-C5 51°; C3-C4-C5-Cl6 58°; C4-C5-C7-C8 87°, 0.00
2: H10-N1-C2-C3 -60°; N1-C2-C3-C4 -66°; C2-C3-C4-C5 72°; C3-C4-C5-Cl6 61°; C4-C5-C7-C8 89°, 0.70
3: H10-N1-C2-C3 58°; N1-C2-C3-C4 179°; C2-C3-C4-C5 176°; C3-C4-C5-Cl6 63°; C4-C5-C7-C8 87°, 0.97
4: H10-N1-C2-C3 -57°; N1-C2-C3-C4 -64°; C2-C3-C4-C5 179°; C3-C4-C5-Cl6 64°; C4-C5-C7-C8 87°, 1.28
5: H10-N1-C2-C3 64°; N1-C2-C3-C4 178°; C2-C3-C4-C5 -178°; C3-C4-C5-Cl6 173°; C4-C5-C7-C8 93°, 1.38

C=C[C@@H](OC(C)=O)S/C=C/[Si](C)(C)C

1: C1-C2-C3-O4 -6°; C2-C3-O4-C5 -146°; C3-O4-C5-C6 -178°; C2-C3-S8-C9 155°; C3-S8-C9-C10 171°, 0.00
2: C1-C2-C3-O4 -2°; C2-C3-O4-C5 -152°; C3-O4-C5-C6 -175°; C2-C3-S8-C9 -57°; C3-S8-C9-C10 -167°, 0.01
3: C1-C2-C3-O4 -2°; C2-C3-O4-C5 -153°; C3-O4-C5-C6 -175°; C2-C3-S8-C9 -56°; C3-S8-C9-C10 176°, 0.03
4: C1-C2-C3-O4 124°; C2-C3-O4-C5 -141°; C3-O4-C5-C6 -180°; C2-C3-S8-C9 167°; C3-S8-C9-C10 161°, 0.63
5: C1-C2-C3-O4 126°; C2-C3-O4-C5 -141°; C3-O4-C5-C6 -176°; C2-C3-S8-C9 174°; C3-S8-C9-C10 147°, 1.60

CO[C@@H]1[C@@H](S(=O)(=O)Nc2nnn[nH]2)[C@@]1(C)N(C)C

1: C1-O2-C3-C4 -83°; C3-C4-S5-O6 -126°; C4-S5-N8-C9 71°; S5-N8-C9-N10 -142°; C4-C14-N16-C17 -105°; hydrogen bond N13-H···O6 2.18 Å, 0.00
2: C1-O2-C3-C4 -84°; C3-C4-S5-O6 -84°; C4-S5-N8-C9 -160°; S5-N8-C9-N10 -154°; C4-C14-N16-C17 143°; hydrogen bond N8-H···N16 1.98 Å; hydrogen bond N13-H···O6 2.19 Å, 0.67
3: C1-O2-C3-C4 -85°; C3-C4-S5-O6 7°; C4-S5-N8-C9 65°; S5-N8-C9-N10 -139°; C4-C14-N16-C17 -91°; hydrogen bond N13-H···O6 2.22 Å, 0.70
4: C1-O2-C3-C4 -84°; C3-C4-S5-O6 -119°; C4-S5-N8-C9 -99°; S5-N8-C9-N10 174°; C4-C14-N16-C17 -98°; hydrogen bond N13-H···O7 2.13 Å, 0.84
5: C1-O2-C3-C4 160°; C3-C4-S5-O6 -126°; C4-S5-N8-C9 71°; S5-N8-C9-N10 -142°; C4-C14-N16-C17 130°; hydrogen bond N13-H···O6 2.18 Å, 1.10

CO[C@@H]1[C@@H](S(=O)(=O)Nc2nnn[nH]2)[C@]1(C)N(C)C

1: C1-O2-C3-C4 -82°; C3-C4-S5-O6 152°; C4-S5-N8-C9 66°; S5-N8-C9-N10 -141°; C4-C14-N16-C17 87°; hydrogen bond N13-H···O7 2.23 Å, 0.00
2: C1-O2-C3-C4 -81°; C3-C4-S5-O6 -114°; C4-S5-N8-C9 63°; S5-N8-C9-N10 -140°; C4-C14-N16-C17 88°; hydrogen bond N13-H···O6 2.25 Å, 0.19
3: C1-O2-C3-C4 -175°; C3-C4-S5-O6 23°; C4-S5-N8-C9 65°; S5-N8-C9-N10 -141°; C4-C14-N16-C17 87°; hydrogen bond N13-H···O7 2.23 Å, 2.67
4: C1-O2-C3-C4 180°; C3-C4-S5-O6 19°; C4-S5-N8-C9 76°; S5-N8-C9-N10 124°; C4-C14-N16-C17 -151°; hydrogen bond N13-H···O2 1.94 Å, 3.74

CC(=O)N[C@@H]1CC[C@H](C(F)(F)F)C[C@@H]1C(F)(F)F

1: C1-C2-N4-C5 -174°; C2-N4-C5-C6 -78°; C7-C8-C9-F10 58°; C13-C14-C15-F16 65°; N4 on C5 axial; C9 on C8 equatorial; C15 on C14 equatorial, 0.00
2: C1-C2-N4-C5 -176°; C2-N4-C5-C6 -76°; C7-C8-C9-F10 178°; C13-C14-C15-F16 -175°; N4 on C5 axial; C9 on C8 equatorial; C15 on C14 equatorial, 0.07
3: C1-C2-N4-C5 -4°; C2-N4-C5-C6 -108°; C7-C8-C9-F10 58°; C13-C14-C15-F16 -52°; N4 on C5 axial; C9 on C8 equatorial; C15 on C14 equatorial, 3.78
4: C1-C2-N4-C5 171°; C2-N4-C5-C6 64°; C7-C8-C9-F10 58°; C13-C14-C15-F16 66°; N4 on C5 axial; C9 on C8 equatorial; C15 on C14 equatorial, 4.27
5: C1-C2-N4-C5 -173°; C2-N4-C5-C6 -159°; C7-C8-C9-F10 61°; C13-C14-C15-F16 58°, 5.82

CC(=O)N[C@@H]1CC[C@H](C(F)(F)F)C[C@H]1C(F)(F)F

1: C1-C2-N4-C5 175°; C2-N4-C5-C6 -82°; C7-C8-C9-F10 179°; C13-C14-C15-F16 -176°; N4 on C5 axial; C9 on C8 equatorial; C15 on C14 axial, 0.00
2: C1-C2-N4-C5 -180°; C2-N4-C5-C6 69°; C7-C8-C9-F10 62°; C13-C14-C15-F16 65°, 2.02
3: C1-C2-N4-C5 175°; C2-N4-C5-C6 65°; C7-C8-C9-F10 55°; C13-C14-C15-F16 59°, 2.19
4: C1-C2-N4-C5 -173°; C2-N4-C5-C6 -77°; C7-C8-C9-F10 54°; C13-C14-C15-F16 180°, 2.21
5: C1-C2-N4-C5 9°; C2-N4-C5-C6 -150°; C7-C8-C9-F10 59°; C13-C14-C15-F16 -176°; N4 on C5 axial; C9 on C8 equatorial; C15 on C14 axial, 2.24